Bond strengths, calculated (gas phase, 298.15 K, some bonds left out, from a machine-learned potential, ±3 kJ/mol)

NNC=CN1CSC(CCO)(NC(=O)n2cnnn2)C1:

| bond | radicals formed | bond dissociation enthalpy (kJ/mol) |
| --- | --- | --- |
| C-H | NNC=CN1CSC(CCO)(NC(=O)n2[c]nnn2)C1 + [H] | 512 |
| O-H | NNC=CN1CSC(CC[O])(NC(=O)n2cnnn2)C1 + [H] | 451 |
| C-H | NNC=[C]N1CSC(CCO)(NC(=O)n2cnnn2)C1 + [H] | 441 |
| C-H | NN[C]=CN1CSC(CCO)(NC(=O)n2cnnn2)C1 + [H] | 436 |
| C-N | [NH]C1(CCO)CN(C=CNN)CS1 + O=[C]n1cnnn1 | 436 |
| C-N | NNC=CN1CSC(CCO)(N[C]=O)C1 + C1=NN=N[N]1 | 421 |
| C-H | NNC=CN1CSC([CH]CO)(NC(=O)n2cnnn2)C1 + [H] | 417 |
| C-O | [CH2]CC1(NC(=O)n2cnnn2)CN(C=CNN)CS1 + [OH] | 406 |
| N-H | NNC=CN1CSC(CCO)([N]C(=O)n2cnnn2)C1 + [H] | 404 |
| C-H | NNC=CN1CSC(C[CH]O)(NC(=O)n2cnnn2)C1 + [H] | 399 |
| C-N | NNC=CN1CS[C](CCO)C1 + [NH]C(=O)n1cnnn1 | 397 |
| C-N | [CH]=CNN + O=C(NC1(CCO)C[N]CS1)n1cnnn1 | 388 |
| C-H | NNC=CN1[CH]C(CCO)(NC(=O)n2cnnn2)SC1 + [H] | 386 |
| C-H | NNC=CN1[CH]SC(CCO)(NC(=O)n2cnnn2)C1 + [H] | 381 |
| C-C | [CH2]C1(NC(=O)n2cnnn2)CN(C=CNN)CS1 + [CH2]O | 370 |
| C-C | NNC=CN1CS[C](NC(=O)n2cnnn2)C1 + [CH2]CO | 362 |
| C-N | [NH]N + [CH]=CN1CSC(CCO)(NC(=O)n2cnnn2)C1 | 342 |
| N-H | [NH]NC=CN1CSC(CCO)(NC(=O)n2cnnn2)C1 + [H] | 334 |
| N-H | N[N]C=CN1CSC(CCO)(NC(=O)n2cnnn2)C1 + [H] | 303 |
| N-N | [NH2] + [NH]C=CN1CSC(CCO)(NC(=O)n2cnnn2)C1 | 201 |

NNCC(=O)N(B(O)O)c1nc(C=O)c(C(=O)O)o1:

| bond | radicals formed | bond dissociation enthalpy (kJ/mol) |
| --- | --- | --- |
| B-O | NNCC(=O)N([B]O)c1nc(C=O)c(C(=O)O)o1 + [OH] | 638 |
| O-H | NNCC(=O)N(B([O])O)c1nc(C=O)c(C(=O)O)o1 + [H] | 501 |
| C-N | NNCC(=O)[N]B(O)O + O=Cc1n[c]oc1C(=O)O | 496 |
| B-N | NNCC(=O)[N]c1nc(C=O)c(C(=O)O)o1 + O[B]O | 486 |
| C-C | NNCC(=O)N(B(O)O)c1nc(C=O)[c]o1 + O=[C]O | 472 |
| O-H | NNCC(=O)N(B(O)O)c1nc(C=O)c(C([O])=O)o1 + [H] | 471 |
| C-O | NNCC(=O)N(B(O)O)c1nc(C=O)c([C]=O)o1 + [OH] | 461 |
| C-C | NNCC(=O)N(B(O)O)c1n[c]c(C(=O)O)o1 + [CH]=O | 430 |
| C-H | NNCC(=O)N(B(O)O)c1nc([C]=O)c(C(=O)O)o1 + [H] | 391 |
| C-N | NNC[C]=O + O=Cc1nc([N]B(O)O)oc1C(=O)O | 361 |
| N-H | [NH]NCC(=O)N(B(O)O)c1nc(C=O)c(C(=O)O)o1 + [H] | 353 |
| N-H | N[N]CC(=O)N(B(O)O)c1nc(C=O)c(C(=O)O)o1 + [H] | 351 |
| C-C | [CH2]NN + O=[C]N(B(O)O)c1nc(C=O)c(C(=O)O)o1 | 339 |
| C-H | NN[CH]C(=O)N(B(O)O)c1nc(C=O)c(C(=O)O)o1 + [H] | 333 |
| N-N | [NH2] + [NH]CC(=O)N(B(O)O)c1nc(C=O)c(C(=O)O)o1 | 281 |
| C-N | [NH]N + [CH2]C(=O)N(B(O)O)c1nc(C=O)c(C(=O)O)o1 | 281 |

NNCC(=O)c1cncs1:

| bond | radicals formed | bond dissociation enthalpy (kJ/mol) |
| --- | --- | --- |
| C-H | NNCC(=O)c1[c]ncs1 + [H] | 476 |
| C-H | NNCC(=O)c1cn[c]s1 + [H] | 467 |
| C-C | NNC[C]=O + [c]1cncs1 | 437 |
| N-H | [NH]NCC(=O)c1cncs1 + [H] | 348 |
| N-H | N[N]CC(=O)c1cncs1 + [H] | 339 |
| C-C | [CH2]NN + O=[C]c1cncs1 | 330 |
| C-H | NN[CH]C(=O)c1cncs1 + [H] | 328 |
| N-N | [NH2] + [NH]CC(=O)c1cncs1 | 276 |
| C-N | [NH]N + [CH2]C(=O)c1cncs1 | 263 |

NNCC(Cc1ccccn1)(c1nnn[nH]1)C1CCCCO1:

| bond | radicals formed | bond dissociation enthalpy (kJ/mol) |
| --- | --- | --- |
| C-C | NNC[C](Cc1ccccn1)C1CCCCO1 + [c]1nnn[nH]1 | 485 |
| C-H | NNCC(Cc1cc[c]cn1)(c1nnn[nH]1)C1CCCCO1 + [H] | 478 |
| C-H | NNCC(Cc1[c]cccn1)(c1nnn[nH]1)C1CCCCO1 + [H] | 474 |
| C-H | NNCC(Cc1c[c]ccn1)(c1nnn[nH]1)C1CCCCO1 + [H] | 469 |
| C-H | NNCC(Cc1ccc[c]n1)(c1nnn[nH]1)C1CCCCO1 + [H] | 454 |
| C-C | [CH2]C(CNN)(c1nnn[nH]1)C1CCCCO1 + [c]1ccccn1 | 428 |
| C-H | NNCC(Cc1ccccn1)(c1nnn[nH]1)C1[CH]CCCO1 + [H] | 421 |
| C-H | NNCC(Cc1ccccn1)(c1nnn[nH]1)C1CC[CH]CO1 + [H] | 421 |
| C-H | NNCC(Cc1ccccn1)(c1nnn[nH]1)C1C[CH]CCO1 + [H] | 414 |
| C-H | NNCC(Cc1ccccn1)(c1nnn[nH]1)C1CCC[CH]O1 + [H] | 404 |
| C-H | NN[CH]C(Cc1ccccn1)(c1nnn[nH]1)C1CCCCO1 + [H] | 398 |
| C-H | NNCC(Cc1ccccn1)([C]1CCCCO1)c1nnn[nH]1 + [H] | 398 |
| C-H | NNCC([CH]c1ccccn1)(c1nnn[nH]1)C1CCCCO1 + [H] | 387 |
| N-H | [NH]NCC(Cc1ccccn1)(c1nnn[nH]1)C1CCCCO1 + [H] | 334 |
| N-H | N[N]CC(Cc1ccccn1)(c1nnn[nH]1)C1CCCCO1 + [H] | 324 |
| C-C | NNC[C](Cc1ccccn1)c1nnn[nH]1 + [CH]1CCCCO1 | 318 |
| C-C | [CH2]NN + c1ccc(C[C](c2nnn[nH]2)C2CCCCO2)nc1 | 302 |
| C-C | NNC[C](c1nnn[nH]1)C1CCCCO1 + [CH2]c1ccccn1 | 290 |
| C-N | [NH]N + [CH2]C(Cc1ccccn1)(c1nnn[nH]1)C1CCCCO1 | 280 |
| N-N | [NH2] + [NH]CC(Cc1ccccn1)(c1nnn[nH]1)C1CCCCO1 | 271 |